# Conformers (calculated, isolated molecules, atoms numbered as in the SMILES, hydrogens last, ±0.4 kJ/mol)

## O=C(CCc1ccsc1)Nc1ccccc1

conformer,shape,energy above the lowest (kJ/mol)
1,O1-C2-C3-C4 87°; C2-C3-C4-C5 64°; C3-C4-C5-C6 70°; O1-C2-N10-C11 -10°; C2-N10-C11-C12 27°,0.00
2,O1-C2-C3-C4 -77°; C2-C3-C4-C5 -59°; C3-C4-C5-C6 85°; O1-C2-N10-C11 11°; C2-N10-C11-C12 151°,0.76
3,O1-C2-C3-C4 -84°; C2-C3-C4-C5 -59°; C3-C4-C5-C6 91°; O1-C2-N10-C11 10°; C2-N10-C11-C12 153°,0.84
4,O1-C2-C3-C4 53°; C2-C3-C4-C5 65°; C3-C4-C5-C6 86°; O1-C2-N10-C11 -1°; C2-N10-C11-C12 -179°,1.88

## C[Si](C)(C)[C@@H]1S[C@@H]2NCCC[C@H]2c2n[nH]nc21

conformer,shape,energy above the lowest (kJ/mol)
1,C1-Si2-C5-S6 -45°; S6 on C7 equatorial; C13 on C12 equatorial,0.00
2,C1-Si2-C5-S6 76°; S6 on C7 equatorial; C13 on C12 equatorial,6.39
3,C1-Si2-C5-S6 -165°,25.15

## C[Si](C)(C)[C@@H]1S[C@H]2NCCC[C@@H]2c2n[nH]nc21

conformer,shape,energy above the lowest (kJ/mol)
1,C1-Si2-C5-S6 65°; S6 on C7 equatorial; C13 on C12 equatorial,0.00
2,C1-Si2-C5-S6 64°; S6 on C7 equatorial; C13 on C12 equatorial,4.54
3,C1-Si2-C5-S6 -59°,24.90
4,C1-Si2-C5-S6 -58°,27.00